Computed heats of reaction (isolated molecules, 298.15 K, ±0.04 eV)

reaction                                                                                   type                                        heat of reaction (eV)
CS(=O)(=O)c1cccc(C(=O)CCO)c1 + methylamine, CN = CN=C(CCO)c1cccc(S(C)(=O)=O)c1 + water, O  imine formation with methylamine            0.068
CS(=O)(=O)c1cccc(C(=O)CCO)c1 + methanol, CO = COC(O)(CCO)c1cccc(S(C)(=O)=O)c1              addition of methanol to the carbonyl group  -0.376